## Geometry of CC(=O)O[C@H]1C[C@H](N(C)C)CCC1=O, C10H17NO3 (computed, gas phase, Å, at the energy minimum)

31
CC(=O)O[C@H]1C[C@H](N(C)C)CCC1=O C10H17NO3
C -0.940 1.247 -2.781
C -0.865 -0.446 -0.260
H -0.930 -1.023 -1.179
O -0.441 0.207 -3.124
H -1.011 0.198 3.600
C -0.012 -1.228 0.737
O -0.978 1.677 -1.501
C 1.347 -1.464 0.077
H 2.318 0.318 0.793
H 1.993 -1.298 2.579
H -1.881 -0.293 0.100
C 0.970 -1.239 2.942
C -1.167 -0.269 2.630
H -0.270 1.510 0.360
H -0.929 3.101 -3.785
H 0.604 -2.262 3.121
H 0.985 -0.711 3.893
C 2.079 -0.146 -0.167
C -0.237 0.912 -0.553
H 3.008 -0.286 -0.716
H -1.748 1.793 -4.665
H 1.970 -2.132 0.669
H 1.169 -1.967 -0.875
H -1.770 0.409 2.031
C -1.591 2.242 -3.690
N 0.127 -0.509 2.007
H -2.531 2.587 -3.267
H -0.494 -2.205 0.913
C 1.244 0.854 -0.931
H -1.736 -1.199 2.782
O 1.717 1.621 -1.735

Rotational constants (GHz): 1.359, 0.444, 0.392